## Conformers of CC(=O)c1c(C=O)ccc(/C=N\O)c1[Si](C)(C)C, calculated (gas phase, atoms numbered as in the SMILES, hydrogens last, ±0.4 kJ/mol)

conformer: shape | energy above the lowest (kJ/mol)
1: C1-C2-C4-C5 -74°; C4-C5-C6-O7 -4°; C9-C10-C11-N12 -78°; C11-N12-O13-H26 -180°; C10-C14-Si15-C16 -89° | 0.00
2: C1-C2-C4-C5 -72°; C4-C5-C6-O7 170°; C9-C10-C11-N12 50°; C11-N12-O13-H26 178°; C10-C14-Si15-C16 -90° | 3.01
3: C1-C2-C4-C5 -75°; C4-C5-C6-O7 173°; C9-C10-C11-N12 -81°; C11-N12-O13-H26 179°; C10-C14-Si15-C16 149° | 4.44